# Calculated electron affinities of radicals (gas phase, 298.15 K, ±0.02 eV)

{"radical": "[CH2]C(=O)CCC=CCC#N", "anion": "[CH2-]C(=O)CCC=CCC#N", "electron_affinity_ev": 2.367}
{"radical": "CC(=O)[CH]CC=CCC#N", "anion": "CC(=O)[CH-]CC=CCC#N", "electron_affinity_ev": 2.273}
{"radical": "CC(=O)CCC=C[CH]C#N", "anion": "CC(=O)CCC=C[CH-]C#N", "electron_affinity_ev": 1.823}
{"radical": "[CH2]C(=O)NC=CCC(C)(C)C", "anion": "[CH2-]C(=O)NC=CCC(C)(C)C", "electron_affinity_ev": 1.911}
{"radical": "CC(=O)[N]C=CCC(C)(C)C", "anion": "CC(=O)[N-]C=CCC(C)(C)C", "electron_affinity_ev": 2.444}
{"radical": "[CH2]C(=O)NC=CCC(C)C", "anion": "[CH2-]C(=O)NC=CCC(C)C", "electron_affinity_ev": 1.870}
{"radical": "CC(=O)[N]C=CCC(C)C", "anion": "CC(=O)[N-]C=CCC(C)C", "electron_affinity_ev": 2.412}